Computed geometry (isolated molecules, Å, at the energy minimum):

CN([C@@H]1CC[C@H](Cl)CC1)[C@H]1C[C@@H]2COC[C@H]2N1, C13H23ClN2O

40
CN([C@@H]1CC[C@H](Cl)CC1)[C@H]1C[C@@H]2COC[C@H]2N1 C13H23ClN2O
H -3.83 -0.33 0.77
C -0.37 -0.49 1.05
H -0.13 2.13 2.19
C -2.85 -0.80 0.71
C 2.10 -0.14 -0.72
H 1.51 1.75 2.72
C -0.36 -1.72 1.95
C 0.71 2.08 -3.23
N 0.68 1.90 -0.61
H -3.59 -2.76 1.21
O 1.40 1.22 -4.15
H -0.26 1.53 -0.68
H -1.94 0.52 2.13
C 0.55 1.32 2.44
H 0.87 3.11 -3.55
N 0.77 0.37 1.36
C -1.75 0.18 1.11
C 1.49 0.22 -2.06
H -1.46 -3.56 2.25
H 1.95 -0.75 -3.98
C 1.47 0.94 0.24
H 2.31 2.18 -1.85
H 3.18 0.41 -3.41
C 1.32 1.72 -1.90
H 0.62 -2.21 1.87
H -0.47 -1.41 2.99
H -2.70 -1.12 -0.33
H 1.88 -1.15 -0.38
C -2.83 -2.06 1.56
C 2.11 0.18 -3.44
C -1.46 -2.71 1.58
H -1.80 1.06 0.48
H -0.37 1.87 -3.25
H 3.18 -0.02 -0.74
H -1.28 -3.09 0.57
H 0.48 -0.20 -2.13
H -0.23 -0.84 0.02
H 0.15 0.79 3.31
Cl -3.34 -1.66 3.25
H 2.29 1.53 0.67

Rotational constants (GHz): 0.887, 0.201, 0.191

CN([C@@H]1CC[C@H](Cl)CC1)[C@H]1C[C@@H]2COC[C@@H]2N1, C13H23ClN2O

40
CN([C@@H]1CC[C@H](Cl)CC1)[C@H]1C[C@@H]2COC[C@@H]2N1 C13H23ClN2O
C -2.23 0.73 -0.37
C 1.67 1.98 -2.04
H 1.90 1.84 -3.09
H -0.35 3.00 1.17
H -1.48 -3.09 2.64
C 0.99 -3.68 0.74
Cl 0.26 4.16 -2.84
H 1.00 1.10 0.43
C 1.09 3.69 -0.29
H 0.77 -0.46 2.01
H 1.94 3.40 0.33
C -1.24 -3.92 0.65
H -0.99 3.21 -0.46
C 1.50 3.45 -1.73
H -2.19 0.31 -1.38
H 1.86 -3.39 0.16
H 2.41 4.00 -1.97
H -2.11 -3.76 0.01
H 0.92 -2.72 2.69
H -1.33 -4.89 1.15
H -2.48 1.78 -0.44
O -0.08 -3.91 -0.17
C -0.13 2.86 0.11
H 0.91 4.75 -0.12
C -1.06 -2.80 1.68
H 1.21 -4.60 1.29
N -1.67 -1.55 1.25
C -0.65 -0.85 0.45
H -0.40 1.45 -2.25
N -0.98 0.56 0.37
C 0.11 1.38 -0.16
H 2.54 1.63 -1.47
H -0.63 -1.33 -0.54
H 1.55 -1.07 0.54
H 0.64 0.10 -1.83
H -3.03 0.22 0.16
H -1.83 -0.96 2.06
C 0.45 1.15 -1.63
C 0.67 -1.16 1.18
C 0.49 -2.59 1.69

Rotational constants (GHz): 1.045, 0.189, 0.183

CN([C@H]1CCCC[C@H]1C=O)[C@@H]1CC[C@H](N[C@@H]2CCCCOCC2)N1, C19H35N3O2

59
CN([C@H]1CCCC[C@H]1C=O)[C@@H]1CC[C@H](N[C@@H]2CCCCOCC2)N1 C19H35N3O2
H -2.65 -2.85 1.47
H -1.11 3.09 -2.26
N -1.77 0.46 1.36
C 3.42 -1.19 -3.27
H -2.68 0.84 1.60
H -4.96 -2.95 4.08
C -1.77 -2.32 3.98
H 0.39 1.18 0.49
C -1.49 0.73 -0.03
O -3.01 -2.95 3.74
H 3.62 -1.49 -4.30
H 1.78 -0.25 -1.37
H -5.61 -0.92 3.18
C 0.14 1.44 -1.48
H -4.04 -0.17 3.32
H -4.08 -1.79 5.06
C 3.65 0.64 -0.95
C 4.72 -1.09 -2.48
H 1.75 0.07 -3.82
H 3.30 0.89 -3.74
H -2.77 -1.78 0.10
H -0.24 0.83 -2.32
H -2.18 -0.22 3.74
C -4.27 -1.44 1.59
C -1.70 -0.95 1.76
C -0.78 2.67 -1.31
C -4.54 -1.11 3.06
C 2.36 0.56 -1.81
H -1.02 -3.04 3.66
H 2.78 -1.96 -2.83
H 3.89 -1.43 -0.53
C 4.46 1.87 -1.27
H -0.52 -0.67 3.51
H 3.96 2.83 -1.03
C 2.68 0.14 -3.25
H 3.30 0.80 0.07
C -1.54 -0.98 3.29
H 1.24 3.69 -2.46
H 5.23 -2.06 -2.47
H 5.38 -0.37 -2.96
H -2.07 2.76 0.44
H -0.78 -1.34 1.32
H -1.64 -2.17 5.06
H 1.28 2.41 -3.70
N 1.54 1.78 -1.67
H 5.40 -0.52 -0.51
N -0.05 0.66 -0.27
H -4.93 -2.26 1.28
O 5.58 1.86 -1.71
H -1.95 -0.01 -0.70
C 1.71 2.74 -2.74
H 2.77 2.94 -2.91
C -4.17 -2.21 4.06
H -2.88 2.12 -0.99
C -1.94 2.14 -0.45
H -0.22 3.44 -0.78
C 4.45 -0.65 -1.04
C -2.84 -1.82 1.19
H -4.59 -0.58 1.00

Rotational constants (GHz): 0.435, 0.097, 0.088

CN([C@H]1CCCC[C@H]1C=O)[C@@H]1CC[C@@H](N[C@@H]2CCCCOCC2)N1, C19H35N3O2

59
CN([C@H]1CCCC[C@H]1C=O)[C@@H]1CC[C@@H](N[C@@H]2CCCCOCC2)N1 C19H35N3O2
H 0.36 -6.24 1.47
C -0.13 -3.48 -0.58
H -2.53 5.70 2.93
H -1.41 -5.01 0.20
H 0.96 -0.70 -3.97
H 2.62 -3.74 -2.25
H -2.67 4.02 -1.03
H 1.00 -2.31 0.78
H -0.11 -1.80 -2.26
C -2.30 3.90 -0.01
N 1.61 -1.71 -1.15
H 3.21 -3.29 0.24
H -0.02 -3.97 -1.56
H -2.13 3.50 4.16
C 2.46 -0.76 -0.43
H -0.83 1.81 3.31
H 3.27 -1.29 0.06
H -0.73 0.97 -3.49
H -0.43 1.20 1.08
C 1.95 -4.86 0.99
H -2.77 5.91 0.66
C -1.88 5.30 0.46
N -1.23 2.07 -1.20
H 0.72 1.98 -3.39
C 1.06 -0.17 -3.03
H 1.89 -0.23 0.34
O 2.95 -5.60 -1.54
C 0.63 -5.54 0.67
C -1.17 1.98 1.23
H 2.90 -0.04 -1.11
O -1.02 5.31 1.58
H -0.94 -2.76 -0.66
H -0.90 5.38 3.56
H 2.11 0.06 -2.90
H 2.76 -5.59 1.05
C -0.07 1.25 -1.48
H -1.26 -0.33 -1.11
H -0.20 3.45 0.02
C 0.22 1.10 -2.97
C 0.53 -1.03 -1.86
C 2.29 -3.81 -0.06
H 0.82 1.65 -0.97
C -1.64 5.06 2.82
C 1.17 -2.76 -0.21
C -1.15 2.90 0.01
H 1.88 -4.37 1.97
H -3.14 3.52 0.57
H -0.67 -4.00 1.43
C 2.64 -4.43 -1.40
H -2.96 3.34 2.63
H -1.31 5.78 -0.33
N -0.27 -0.13 -1.01
C -2.00 3.60 3.08
H -2.14 1.47 1.24
C -0.92 2.62 2.59
H 0.05 3.13 2.58
C -0.48 -4.52 0.48
H 0.74 -6.14 -0.24
H -1.39 2.67 -2.00

Rotational constants (GHz): 0.477, 0.095, 0.087

CN([C@H]1CCCC[C@@H]1C=O)[C@@H]1CC[C@H](N[C@@H]2CCCCOCC2)N1, C19H35N3O2

59
CN([C@H]1CCCC[C@@H]1C=O)[C@@H]1CC[C@H](N[C@@H]2CCCCOCC2)N1 C19H35N3O2
C -3.14 -2.26 1.07
N 1.14 -0.36 1.67
C -4.46 -2.55 1.80
C 1.91 0.77 1.19
H -5.46 0.76 2.02
N 1.99 0.83 -0.27
H -0.67 1.76 0.70
H -0.05 -0.63 -0.67
H -4.91 -3.46 1.39
H 3.78 -0.89 -1.61
C 3.04 1.72 -0.78
H 1.69 2.06 -4.02
C -0.27 -0.01 1.89
H -4.60 -0.16 3.24
H 1.25 -1.20 1.13
H -4.26 -2.73 2.86
H 2.93 0.70 1.56
H 1.43 2.02 2.88
C 2.07 0.06 -3.33
H 3.60 -1.26 -4.06
H -3.35 -2.16 0.01
H 4.62 0.62 0.20
H 1.35 -0.35 -4.04
C 4.40 1.00 -0.80
C -4.78 -0.08 2.16
H -3.00 1.11 1.84
H 0.70 1.55 -2.68
H 5.52 -0.62 -1.64
H -1.53 0.35 -0.68
H 1.39 2.89 1.34
H -5.69 -1.25 0.61
H 3.54 2.62 -2.65
C 2.63 2.34 -2.13
H -2.36 -1.14 2.70
H -0.95 2.01 2.41
H 1.95 -0.51 -2.41
H -1.60 -1.41 -0.88
O 4.50 0.35 -3.12
H 3.18 2.57 -0.09
C 1.72 1.52 -3.07
H 1.09 1.14 -0.63
C -2.19 -3.41 1.25
C -3.46 0.20 1.45
H -1.75 -3.50 2.26
C 3.45 -0.18 -3.91
H 2.09 3.27 -1.92
C -0.30 1.52 1.69
H -3.64 0.36 0.38
C 1.16 1.94 1.83
H 3.55 0.31 -4.87
H -0.54 -0.25 2.92
H 5.16 1.75 -1.03
O -1.91 -4.21 0.39
H -6.34 -1.57 2.20
C 4.55 -0.14 -1.78
N -1.16 -0.84 1.08
C -5.42 -1.37 1.66
C -2.50 -0.99 1.62
C -1.09 -0.61 -0.36

Rotational constants (GHz): 0.438, 0.111, 0.103

CN(C1CCC1)[C@H](C(=O)Nc1cncnc1)C(=O)S(N)(=O)=O, C12H17N5O4S

39
CN(C1CCC1)[C@H](C(=O)Nc1cncnc1)C(=O)S(N)(=O)=O C12H17N5O4S
O -2.43 -1.53 -1.76
H 6.47 1.69 0.29
H -2.49 -1.12 4.25
S -0.96 0.07 -3.26
H -3.43 1.06 2.51
H -3.83 -1.34 3.12
O -2.17 0.32 -3.97
H -0.65 -1.69 -4.58
H -1.72 0.88 2.97
H -0.68 1.91 -0.64
H -1.76 2.14 0.74
H 0.73 -1.31 -3.63
H -2.37 1.39 -0.74
C -1.50 1.48 -0.08
C 0.91 -0.57 -0.78
H 0.93 0.63 0.78
H 3.51 -0.28 -1.79
C 5.44 1.38 0.23
H -2.17 -2.60 1.73
H -0.63 -1.76 -0.02
N 1.54 0.26 0.07
H -0.85 -1.62 2.44
C -1.90 -1.62 2.13
N 4.64 1.74 1.24
N 5.08 0.68 -0.84
C -2.80 -1.01 3.22
C -1.43 -0.88 -1.74
N -0.09 -0.97 -4.14
O 1.44 -1.21 -1.69
C -2.20 -0.38 1.27
H -3.08 -0.55 0.64
N -1.10 0.19 0.49
C 3.38 1.35 1.15
C 3.81 0.29 -0.92
H 2.72 1.64 1.96
C -2.59 0.37 2.55
O -0.09 1.11 -2.83
C 2.90 0.61 0.08
C -0.57 -0.76 -0.47

Rotational constants (GHz): 0.315, 0.203, 0.139